Bond dissociation enthalpies (calculated, gas phase, 298.15 K, ±0.5 kcal/mol):

CCC=CC(=O)CN:

bond,radicals formed,bond dissociation enthalpy (kcal/mol)
C-C,[CH3] + [CH2]C=CC(=O)CN,72.6
C-H,CCC=CC(=O)[CH]N + [H],75.2
C-C,CCC=C[C]=O + [CH2]N,76.5
C-N,[CH2]C(=O)C=CCC + [NH2],80.6
C-H,C[CH]C=CC(=O)CN + [H],82.0
C-C,[CH]=CCC + NC[C]=O,97.0
N-H,CCC=CC(=O)C[NH] + [H],100.3
C-C,[CH2]C + [CH]=CC(=O)CN,100.8
C-H,[CH2]CC=CC(=O)CN + [H],102.1
C-H,CC[C]=CC(=O)CN + [H],107.1
C-H,CCC=[C]C(=O)CN + [H],109.6

Cc1ccc(CC#CCF)cc1:

bond,radicals formed,bond dissociation enthalpy (kcal/mol)
C-H,Cc1ccc([CH]C#CCF)cc1 + [H],78.5
C-H,Cc1ccc(CC#C[CH]F)cc1 + [H],88.8
C-H,[CH2]c1ccc(CC#CCF)cc1 + [H],89.4
C-C,Cc1cc[c]cc1 + [CH2]C#CCF,90.9
C-F,[CH2]C#CCc1ccc(C)cc1 + [F],98.0
C-C,[CH3] + FCC#CCc1cc[c]cc1,103.4
C-C,[CH2]c1ccc(C)cc1 + [C]#CCF,112.2
C-H,Cc1[c]cc(CC#CCF)cc1 + [H],112.6
C-H,Cc1c[c]c(CC#CCF)cc1 + [H],112.6
C-C,[C]#CCc1ccc(C)cc1 + [CH2]F,122.9

NCc1ccc2cc[nH]c2c1:

bond,radicals formed,bond dissociation enthalpy (kcal/mol)
C-N,[NH2] + [CH2]c1ccc2cc[nH]c2c1,72.4
C-H,N[CH]c1ccc2cc[nH]c2c1 + [H],80.2
N-H,NCc1ccc2c(c1)[N]C=C2 + [H],91.9
C-C,[CH2]N + [c]1ccc2cc[nH]c2c1,95.4
N-H,[NH]Cc1ccc2cc[nH]c2c1 + [H],99.6
C-H,NCc1[c]cc2cc[nH]c2c1 + [H],112.8
C-H,NCc1c[c]c2cc[nH]c2c1 + [H],112.9
C-H,NCc1[c]c2[nH]ccc2cc1 + [H],113.4
C-H,NCc1ccc2c[c][nH]c2c1 + [H],119.0
C-H,NCc1ccc2[c]c[nH]c2c1 + [H],119.7

CC(C)(C)c1cnon1:

bond,radicals formed,bond dissociation enthalpy (kcal/mol)
C-C,[CH3] + C[C](C)c1cnon1,77.6
C-H,[CH2]C(C)(C)c1cnon1 + [H],103.4
C-C,C[C](C)C + [c]1cnon1,109.2
C-H,CC(C)(C)c1[c]non1 + [H],118.6

C=Cc1ncccc1C(=O)OC:

bond,radicals formed,bond dissociation enthalpy (kcal/mol)
C-O,C=Cc1ncccc1C([O])=O + [CH3],86.8
C-O,C=Cc1ncccc1[C]=O + C[O],98.1
C-H,[CH2]OC(=O)c1cccnc1C=C + [H],99.3
C-C,C=Cc1[c]cccn1 + CO[C]=O,103.8
C-H,C=[C]c1ncccc1C(=O)OC + [H],105.1
C-H,C=Cc1n[c]ccc1C(=O)OC + [H],106.5
C-C,[CH]=C + COC(=O)c1[c]nccc1,110.0
C-H,[CH]=Cc1ncccc1C(=O)OC + [H],112.2
C-H,C=Cc1ncc[c]c1C(=O)OC + [H],112.6
C-H,C=Cc1nc[c]cc1C(=O)OC + [H],113.8

CS(=O)(=O)CC(=O)C=CCCl:

bond,radicals formed,bond dissociation enthalpy (kcal/mol)
C-S,C[S](=O)=O + [CH2]C(=O)C=CCCl,64.3
C-Cl,[CH2]C=CC(=O)CS(C)(=O)=O + [Cl],65.2
C-S,[CH3] + O=C(C=CCCl)C[S](=O)=O,74.3
C-H,CS(=O)(=O)CC(=O)C=C[CH]Cl + [H],80.5
C-C,[CH2]S(C)(=O)=O + O=[C]C=CCCl,85.5
C-C,[CH]=CC(=O)CS(C)(=O)=O + [CH2]Cl,99.2
C-C,CS(=O)(=O)C[C]=O + [CH]=CCCl,99.4
C-H,CS(=O)(=O)[CH]C(=O)C=CCCl + [H],99.5
C-H,[CH2]S(=O)(=O)CC(=O)C=CCCl + [H],104.6
C-H,CS(=O)(=O)CC(=O)C=[C]CCl + [H],109.7
C-H,CS(=O)(=O)CC(=O)[C]=CCCl + [H],109.7